Deprotonation enthalpies (computed, isolated molecules, 298.15 K, from a machine-learned potential, ±0.5 kcal/mol)

**CC(=O)C(C)N=[N+]=[N-]**

ion formed: atom; deprotonation enthalpy (kcal/mol)
- CC(=O)[C-](C)N=[N+]=[N-]: C; 353.3
- [CH2-]C(=O)C(C)N=[N+]=[N-]: C; 357.6

**C#CCN(C=O)CSC**

- [C-]#CCN(C=O)CSC: C; 366.1

**CCC1CC(O)C(=O)O1**

- CCC1CC([O-])C(=O)O1: O; 362.0
- CCC1C[C-](O)C(=O)O1: C; 369.9